Effects of one substituent (computed, gas phase, 298.15 K, ±0.02 eV)

**Bond dissociation enthalpy**

| substituent | molecule | product | bond dissociation enthalpy (eV) |
| --- | --- | --- | --- |
| amino | CN(C)c1cc2cccc(N)c2[nH]1 | CN(C)c1cc2c[c]cc(N)c2[nH]1 + [H] | 4.853 |
| dimethylamino | CN(C)c1cc2cccc(N(C)C)c2[nH]1 | CN(C)c1cc2c[c]cc(N(C)C)c2[nH]1 + [H] | 4.875 |
| methoxy | COc1cccc2cc(N(C)C)[nH]c12 | COc1c[c]cc2cc(N(C)C)[nH]c12 + [H] | 4.884 |
| tert-butyl | CN(C)c1cc2cccc(C(C)(C)C)c2[nH]1 | CN(C)c1cc2c[c]cc(C(C)(C)C)c2[nH]1 + [H] | 4.885 |
| isopropyl | CC(C)c1cccc2cc(N(C)C)[nH]c12 | CC(C)c1c[c]cc2cc(N(C)C)[nH]c12 + [H] | 4.886 |
| cyclopropyl | CN(C)c1cc2cccc(C3CC3)c2[nH]1 | CN(C)c1cc2c[c]cc(C3CC3)c2[nH]1 + [H] | 4.887 |
| ethyl | CCc1cccc2cc(N(C)C)[nH]c12 | CCc1c[c]cc2cc(N(C)C)[nH]c12 + [H] | 4.888 |
| methyl | Cc1cccc2cc(N(C)C)[nH]c12 | Cc1c[c]cc2cc(N(C)C)[nH]c12 + [H] | 4.889 |
| methylthio | CSc1cccc2cc(N(C)C)[nH]c12 | CSc1c[c]cc2cc(N(C)C)[nH]c12 + [H] | 4.889 |
| aminomethyl | CN(C)c1cc2cccc(CN)c2[nH]1 | CN(C)c1cc2c[c]cc(CN)c2[nH]1 + [H] | 4.890 |
| hydroxy | CN(C)c1cc2cccc(O)c2[nH]1 | CN(C)c1cc2c[c]cc(O)c2[nH]1 + [H] | 4.893 |
| mercapto | CN(C)c1cc2cccc(S)c2[nH]1 | CN(C)c1cc2c[c]cc(S)c2[nH]1 + [H] | 4.893 |
| H | CN(C)c1cc2ccccc2[nH]1 | CN(C)c1cc2c[c]ccc2[nH]1 + [H] | 4.893 |
| hydroxymethyl | CN(C)c1cc2cccc(CO)c2[nH]1 | CN(C)c1cc2c[c]cc(CO)c2[nH]1 + [H] | 4.894 |
| phenyl | CN(C)c1cc2cccc(-c3ccccc3)c2[nH]1 | CN(C)c1cc2c[c]cc(-c3ccccc3)c2[nH]1 + [H] | 4.894 |
| vinyl | C=Cc1cccc2cc(N(C)C)[nH]c12 | C=Cc1c[c]cc2cc(N(C)C)[nH]c12 + [H] | 4.896 |
| bromo | CN(C)c1cc2cccc(Br)c2[nH]1 | CN(C)c1cc2c[c]cc(Br)c2[nH]1 + [H] | 4.897 |
| carbamoyl | CN(C)c1cc2cccc(C(N)=O)c2[nH]1 | CN(C)c1cc2c[c]cc(C(N)=O)c2[nH]1 + [H] | 4.900 |
| acetyl | CC(=O)c1cccc2cc(N(C)C)[nH]c12 | CC(=O)c1c[c]cc2cc(N(C)C)[nH]c12 + [H] | 4.900 |
| chloro | CN(C)c1cc2cccc(Cl)c2[nH]1 | CN(C)c1cc2c[c]cc(Cl)c2[nH]1 + [H] | 4.900 |
| ethynyl | C#Cc1cccc2cc(N(C)C)[nH]c12 | C#Cc1c[c]cc2cc(N(C)C)[nH]c12 + [H] | 4.901 |
| methoxycarbonyl | COC(=O)c1cccc2cc(N(C)C)[nH]c12 | COC(=O)c1c[c]cc2cc(N(C)C)[nH]c12 + [H] | 4.903 |
| acetamido | CC(=O)Nc1cccc2cc(N(C)C)[nH]c12 | CC(=O)Nc1c[c]cc2cc(N(C)C)[nH]c12 + [H] | 4.904 |
| fluoro | CN(C)c1cc2cccc(F)c2[nH]1 | CN(C)c1cc2c[c]cc(F)c2[nH]1 + [H] | 4.905 |
| acetoxy | CC(=O)Oc1cccc2cc(N(C)C)[nH]c12 | CC(=O)Oc1c[c]cc2cc(N(C)C)[nH]c12 + [H] | 4.907 |
| formyl | CN(C)c1cc2cccc(C=O)c2[nH]1 | CN(C)c1cc2c[c]cc(C=O)c2[nH]1 + [H] | 4.908 |
| carboxy | CN(C)c1cc2cccc(C(=O)O)c2[nH]1 | CN(C)c1cc2c[c]cc(C(=O)O)c2[nH]1 + [H] | 4.908 |
| methylsulfonyl | CN(C)c1cc2cccc(S(C)(=O)=O)c2[nH]1 | CN(C)c1cc2c[c]cc(S(C)(=O)=O)c2[nH]1 + [H] | 4.913 |
| cyano | CN(C)c1cc2cccc(C#N)c2[nH]1 | CN(C)c1cc2c[c]cc(C#N)c2[nH]1 + [H] | 4.918 |
| trifluoromethyl | CN(C)c1cc2cccc(C(F)(F)F)c2[nH]1 | CN(C)c1cc2c[c]cc(C(F)(F)F)c2[nH]1 + [H] | 4.919 |
| nitro | CN(C)c1cc2cccc([N+](=O)[O-])c2[nH]1 | CN(C)c1cc2c[c]cc([N+](=O)[O-])c2[nH]1 + [H] | 4.925 |

| substituent | molecule | product | bond dissociation enthalpy (eV) |
| --- | --- | --- | --- |
| 4-fluorophenyl | C[Si](C)(C)CCc1ccc(F)cc1 | C[Si](C)(C)C[CH]c1ccc(F)cc1 + [H] | 3.686 |
| formyl | C[Si](C)(C)CCC=O | C[Si](C)(C)C[CH]C=O + [H] | 3.718 |
| cyano | C[Si](C)(C)CCC#N | C[Si](C)(C)C[CH]C#N + [H] | 3.861 |
| trimethylsilyl | C[Si](C)(C)CC[Si](C)(C)C | C[Si](C)(C)[CH]C[Si](C)(C)C + [H] | 4.075 |
| chloro | C[Si](C)(C)CCCl | C[Si](C)(C)C[CH]Cl + [H] | 4.143 |
| methylsulfinyl | CS(=O)CC[Si](C)(C)C | CS(=O)[CH]C[Si](C)(C)C + [H] | 4.171 |
| hydroxymethyl | C[Si](C)(C)CCCO | C[Si](C)(C)C[CH]CO + [H] | 4.198 |
| aminomethyl | C[Si](C)(C)CCCN | C[Si](C)(C)C[CH]CN + [H] | 4.204 |
| fluoro | C[Si](C)(C)CCF | C[Si](C)(C)C[CH]F + [H] | 4.246 |
| H | CC[Si](C)(C)C | [CH2]C[Si](C)(C)C + [H] | 4.262 |

**Imine formation with methylamine with CN**

| substituent | molecule | product | reaction enthalpy (eV) |
| --- | --- | --- | --- |
| H | COC(=O)CC=O | CN=CCC(=O)OC + O | -0.270 |
| hydroxymethyl | COC(=O)CC(=O)CO | CN=C(CO)CC(=O)OC + O | -0.098 |
| benzyl | COC(=O)CC(=O)Cc1ccccc1 | CN=C(CC(=O)OC)Cc1ccccc1 + O | -0.057 |
| isopropenyl | C=C(C)C(=O)CC(=O)OC | C=C(C)C(CC(=O)OC)=NC + O | -0.053 |
| tert-butyl | COC(=O)CC(=O)C(C)(C)C | CN=C(CC(=O)OC)C(C)(C)C + O | -0.027 |
| phenyl | COC(=O)CC(=O)c1ccccc1 | CN=C(CC(=O)OC)c1ccccc1 + O | -0.026 |